Conformers (computed, isolated molecules, atoms numbered as in the SMILES, hydrogens last, ±0.004 eV):

C1CCC[C@H]2[C@H](CC1)CCCCN2C[C@H]1CCC[C@@H]2SCN[C@H]12:

| conformer | shape | ΔE (eV) |
| --- | --- | --- |
| 1 | C12-N13-C14-C15 -160°; N13-C14-C15-C16 51°; C14 on C15 axial; S20 on C19 equatorial; N22 on C23 axial | 0.000 |
| 2 | C12-N13-C14-C15 -168°; N13-C14-C15-C16 57° | 0.054 |
| 3 | C12-N13-C14-C15 70°; N13-C14-C15-C16 50°; C14 on C15 axial; S20 on C19 equatorial; N22 on C23 axial | 0.073 |
| 4 | C12-N13-C14-C15 -75°; N13-C14-C15-C16 -177° | 0.088 |
| 5 | C12-N13-C14-C15 -98°; N13-C14-C15-C16 66° | 0.107 |

C1CCC[C@H]2[C@@H](CC1)CCCCN2C[C@H]1CCC[C@@H]2SCN[C@H]12:

| conformer | shape | ΔE (eV) |
| --- | --- | --- |
| 1 | C12-N13-C14-C15 -111°; N13-C14-C15-C16 60° | 0.000 |
| 2 | C12-N13-C14-C15 -90°; N13-C14-C15-C16 -58° | 0.028 |
| 3 | C12-N13-C14-C15 63°; N13-C14-C15-C16 52°; C14 on C15 axial; S20 on C19 equatorial; N22 on C23 axial | 0.060 |
| 4 | C12-N13-C14-C15 127°; N13-C14-C15-C16 177°; C14 on C15 axial; S20 on C19 equatorial; N22 on C23 axial | 0.075 |
| 5 | C12-N13-C14-C15 -74°; N13-C14-C15-C16 86°; C14 on C15 axial; S20 on C19 equatorial; N22 on C23 axial | 0.103 |

C1CCC[C@H]2[C@H](CC1)CCN2CCCc1nnno1:

| conformer | shape | ΔE (eV) |
| --- | --- | --- |
| 1 | C10-N11-C12-C13 76°; N11-C12-C13-C14 62°; C12-C13-C14-C15 -69°; C13-C14-C15-N16 -59° | 0.000 |
| 2 | C10-N11-C12-C13 72°; N11-C12-C13-C14 44°; C12-C13-C14-C15 52°; C13-C14-C15-N16 31° | 0.052 |
| 3 | C10-N11-C12-C13 -80°; N11-C12-C13-C14 -65°; C12-C13-C14-C15 64°; C13-C14-C15-N16 -127° | 0.067 |
| 4 | C10-N11-C12-C13 65°; N11-C12-C13-C14 175°; C12-C13-C14-C15 60°; C13-C14-C15-N16 -118° | 0.150 |
| 5 | C10-N11-C12-C13 66°; N11-C12-C13-C14 179°; C12-C13-C14-C15 -64°; C13-C14-C15-N16 -83° | 0.174 |

C1CCC[C@H]2[C@@H](CC1)CCN2CCCc1nnno1:

| conformer | shape | ΔE (eV) |
| --- | --- | --- |
| 1 | C10-N11-C12-C13 74°; N11-C12-C13-C14 61°; C12-C13-C14-C15 -71°; C13-C14-C15-N16 -55° | 0.000 |
| 2 | C10-N11-C12-C13 -159°; N11-C12-C13-C14 71°; C12-C13-C14-C15 -56°; C13-C14-C15-N16 117° | 0.087 |
| 3 | C10-N11-C12-C13 64°; N11-C12-C13-C14 57°; C12-C13-C14-C15 -179°; C13-C14-C15-N16 -112° | 0.091 |
| 4 | C10-N11-C12-C13 124°; N11-C12-C13-C14 -60°; C12-C13-C14-C15 69°; C13-C14-C15-N16 -125° | 0.099 |
| 5 | C10-N11-C12-C13 -75°; N11-C12-C13-C14 -40°; C12-C13-C14-C15 -49°; C13-C14-C15-N16 -32° | 0.128 |

C1CCC[C@H]2[C@H](CC1)CN[C@H]1CSN[C@@H]21:

| conformer | shape | ΔE (eV) |
| --- | --- | --- |
| 1 | C4 on C5 equatorial; C7 on C6 equatorial; C12 on C11 equatorial; N14 on C15 axial | 0.000 |
| 2 | C4 on C5 equatorial; C7 on C6 equatorial; C12 on C11 equatorial; N14 on C15 axial | 0.057 |
| 3 | C4 on C5 equatorial; C7 on C6 equatorial; C12 on C11 equatorial; N14 on C15 axial | 0.228 |
| 4 | C4 on C5 equatorial; C7 on C6 equatorial; C12 on C11 equatorial; N14 on C15 axial | 0.297 |

C1CCC[C@H]2[C@H](CC1)CN[C@@H]1CSN[C@H]21:

| conformer | shape | ΔE (eV) |
| --- | --- | --- |
| 1 | C4 on C5 equatorial; C7 on C6 equatorial; C12 on C11 axial; N14 on C15 equatorial | 0.000 |
| 2 | differs in other angles | 0.070 |
| 3 | differs in other angles | 0.103 |
| 4 | C4 on C5 equatorial; C7 on C6 equatorial; C12 on C11 axial; N14 on C15 equatorial | 0.145 |
| 5 | differs in other angles | 0.260 |